**Proton affinity by substituent (calculated, isolated molecules, 298.15 K, ±0.02 eV)**

| substituent | molecule | product | proton affinity (eV) |
| --- | --- | --- | --- |
| 4-pyridyl | COP(OC)OCc1ccncc1 | CO[PH+](OC)OCc1ccncc1 | 9.677 |
| dimethylphosphino | COP(OC)OCP(C)C | CO[PH+](OC)OCP(C)C | 9.837 |
| allyl | C=CCCOP(OC)OC | C=CCCO[PH+](OC)OC | 9.851 |
| 4-methoxyphenyl | COc1ccc(COP(OC)OC)cc1 | COc1ccc(CO[PH+](OC)OC)cc1 | 9.994 |
| aminomethyl | COP(OC)OCCN | CO[PH+](OC)OCCN | 10.085 |